Conformers, computed (gas phase, atoms numbered as in the SMILES, hydrogens last, ±0.004 eV)

Br/C=C\OCC1CC1

conformer,shape,energy above the lowest (eV)
1,C2-C3-O4-C5 -161°; C3-O4-C5-C6 77°; O4-C5-C6-C7 -90°,0.000
2,C2-C3-O4-C5 171°; C3-O4-C5-C6 172°; O4-C5-C6-C7 150°,0.004
3,C2-C3-O4-C5 -172°; C3-O4-C5-C6 -174°; O4-C5-C6-C7 38°,0.017
4,C2-C3-O4-C5 -170°; C3-O4-C5-C6 93°; O4-C5-C6-C7 38°,0.024

Br/C=C\OCCc1ccccc1

conformer,shape,energy above the lowest (eV)
1,C2-C3-O4-C5 163°; C3-O4-C5-C6 -94°; O4-C5-C6-C7 62°; C5-C6-C7-C8 81°,0.000
2,C2-C3-O4-C5 169°; C3-O4-C5-C6 -95°; O4-C5-C6-C7 64°; C5-C6-C7-C8 -92°,0.000
3,C2-C3-O4-C5 -171°; C3-O4-C5-C6 177°; O4-C5-C6-C7 -67°; C5-C6-C7-C8 -101°,0.020
4,C2-C3-O4-C5 169°; C3-O4-C5-C6 175°; O4-C5-C6-C7 176°; C5-C6-C7-C8 -87°,0.027
5,C2-C3-O4-C5 168°; C3-O4-C5-C6 -78°; O4-C5-C6-C7 -179°; C5-C6-C7-C8 89°,0.029

C#C/C=C/OCC(C)C

conformer,shape,energy above the lowest (eV)
1,C3-C4-O5-C6 0°; C4-O5-C6-C7 -179°; O5-C6-C7-C8 62°,0.000
2,C3-C4-O5-C6 0°; C4-O5-C6-C7 -180°; O5-C6-C7-C8 62°,0.014
3,C3-C4-O5-C6 0°; C4-O5-C6-C7 -81°; O5-C6-C7-C8 179°,0.049
4,C3-C4-O5-C6 166°; C4-O5-C6-C7 -77°; O5-C6-C7-C8 178°,0.072
5,C3-C4-O5-C6 178°; C4-O5-C6-C7 179°; O5-C6-C7-C8 61°,0.078